## Electron affinities of radicals (computed, isolated molecules, 298.15 K, machine-learned potential, ±0.4 kcal/mol)

radical	anion	electron affinity (kcal/mol)
[NH]CCOCBr	[NH-]CCOCBr	28.6
[C]#Cc1cc(C)on1	[C-]#Cc1cc(C)on1	80.3